Enthalpies of isomers (computed, gas phase, 298.15 K)

C7H9N7 (±0.6 kcal/mol):

| isomer | relative enthalpy (kcal/mol) |
| --- | --- |
| NNc1cncc2ncnc(NN)c12 | 0.0 |
| Cc1cnncc1NCn1ncnn1 | 18.4 |
| c1cnc(CCCn2cnnn2)nn1 | 20.6 |
| C=CN(Cn1cnnn1)c1ccn[nH]1 | 28.4 |

C11H12N2 (±0.6 kcal/mol):

| isomer | relative enthalpy (kcal/mol) |
| --- | --- |
| CN(C)c1ccc2cnccc2c1 | 0.0 |
| CN(C)c1cccc2ncccc12 | 1.1 |

C17H21N3O2S (±1 kcal/mol):

| isomer | relative enthalpy (kcal/mol) |
| --- | --- |
| CC(=O)Nc1ncnc2c([C@@H](O)CC(C)(C)[C@@H]3CS3)cccc12 | 0.0 |
| C=C[C@@H](C)c1scnc1CN(C(N)=O)c1ccc(O)c(CC)c1 | 2.9 |
| Cc1c(CO[C@@H](C#N)[C@H](C)c2ccc(C(C)C)cn2)noc1S | 52.1 |

C7H10O (±0.18 kcal/mol):

| isomer | relative enthalpy (kcal/mol) |
| --- | --- |
| C#CC[C@@H]1C[C@H]1CO | 0.0 |
| C#CC[C@@H]1C[C@@H]1CO | 0.0 |

C6H14BNO2S2 (±0.2 kcal/mol):

| isomer | relative enthalpy (kcal/mol) |
| --- | --- |
| C[C@@H]1CCS[C@H](B(O)OCN)S1 | 0.0 |
| C[C@@H]1CCS[C@@H](B(O)OCN)S1 | 2.0 |

C13H14O2 (±0.2 kcal/mol):

| isomer | relative enthalpy (kcal/mol) |
| --- | --- |
| C(=C(/Oc1ccccc1)C1CC1)/[C@@H]1CO1 | 0.0 |
| C(=C(\Oc1ccccc1)C1CC1)/[C@@H]1CO1 | 0.9 |

C5H11BrO2 (±0.4 kcal/mol):

| isomer | relative enthalpy (kcal/mol) |
| --- | --- |
| CCC[C@@H](O)[C@@H](O)Br | 0.0 |
| OCCC[C@@H](Br)CO | 6.8 |
| COC(C)(CBr)OC | 17.5 |
| COCC(Br)COC | 28.7 |

C14H12N6O2 (±0.9 kcal/mol):

| isomer | relative enthalpy (kcal/mol) |
| --- | --- |
| O=C(Nc1cccnc1)Nc1ncnc2ccc(CO)nc12 | 0.0 |
| CC(=O)Nc1cc2ccccc2cc1NC(=O)c1nnn[nH]1 | 20.7 |
| C#Cc1nc(N(C)c2c[nH]c(NC(=O)CC#N)n2)ccc1O | 58.2 |
| Cc1ccc(C(=O)O)cc1N(C)c1nnc2ccnnc2n1 | 58.3 |
| O=C(O)c1cc(CCCc2ccc3nnncc3c2)nnn1 | 88.1 |